Computed effects of one substituent (gas phase, 298.15 K, from a machine-learned potential, ±2 kJ/mol)

Bond dissociation enthalpy

substituent: molecule, product, bond dissociation enthalpy (kJ/mol)
- H: CC(=O)SCC#N, [CH3] + N#CCS[C]=O, 358
- fluoro: N#CCSC(=O)CF, N#CCS[C]=O + [CH2]F, 347
- carboxymethyl: N#CCSC(=O)CCC(=O)O, N#CCS[C]=O + [CH2]CC(=O)O, 359
- 2-thienyl: N#CCSC(=O)Cc1cccs1, N#CCS[C]=O + [CH2]c1cccs1, 290
- trimethylsilyl: C[Si](C)(C)CC(=O)SCC#N, [CH2][Si](C)(C)C + N#CCS[C]=O, 367
- fluoromethyl: N#CCSC(=O)CCF, N#CCS[C]=O + [CH2]CF, 355

- cyclopropyl: O=P(O)(O)Oc1cccc(C2CC2)c1, O=P(O)(O)Oc1[c]ccc(C2CC2)c1 + [H], 483
- ethyl: CCc1cccc(OP(=O)(O)O)c1, CCc1cc[c]c(OP(=O)(O)O)c1 + [H], 482
- dimethylphosphino: CP(C)c1cccc(OP(=O)(O)O)c1, CP(C)c1cc[c]c(OP(=O)(O)O)c1 + [H], 482
- methylsulfonyl: CS(=O)(=O)c1cccc(OP(=O)(O)O)c1, CS(=O)(=O)c1cc[c]c(OP(=O)(O)O)c1 + [H], 483
- methyl: Cc1cccc(OP(=O)(O)O)c1, Cc1cc[c]c(OP(=O)(O)O)c1 + [H], 482
- 2-thienyl: O=P(O)(O)Oc1cccc(-c2cccs2)c1, O=P(O)(O)Oc1[c]ccc(-c2cccs2)c1 + [H], 483
- acetoxy: CC(=O)Oc1cccc(OP(=O)(O)O)c1, CC(=O)Oc1cc[c]c(OP(=O)(O)O)c1 + [H], 485
- cyano: N#Cc1cccc(OP(=O)(O)O)c1, N#Cc1cc[c]c(OP(=O)(O)O)c1 + [H], 483
- propynyl: CC#Cc1cccc(OP(=O)(O)O)c1, CC#Cc1cc[c]c(OP(=O)(O)O)c1 + [H], 482
- acetyl: CC(=O)c1cccc(OP(=O)(O)O)c1, CC(=O)c1cc[c]c(OP(=O)(O)O)c1 + [H], 482
- difluoromethyl: O=P(O)(O)Oc1cccc(C(F)F)c1, O=P(O)(O)Oc1[c]ccc(C(F)F)c1 + [H], 482
- trifluoromethyl: O=P(O)(O)Oc1cccc(C(F)(F)F)c1, O=P(O)(O)Oc1[c]ccc(C(F)(F)F)c1 + [H], 484

Deprotonation enthalpy

substituent: molecule, product, deprotonation enthalpy (kJ/mol)
- cyano: CN(C)CC(O)CC#N, CN(C)CC(O)[CH-]C#N, 1533
- methylsulfonyl: CN(C)CC(O)CS(C)(=O)=O, CN(C)CC(O)[CH-]S(C)(=O)=O, 1520
- carbamoyl: CN(C)CC(O)CC(N)=O, CN(C)CC(O)[CH-]C(N)=O, 1536
- formyl: CN(C)CC(O)CC=O, CN(C)CC(O)[CH-]C=O, 1485
- nitro: CN(C)CC(O)C[N+](=O)[O-], CN(C)CC(O)[CH-][N+](=O)[O-], 1457
- carboxy: CN(C)CC(O)CC(=O)O, CN(C)CC(O)[CH-]C(=O)O, 1508
- methoxycarbonyl: COC(=O)CC(O)CN(C)C, COC(=O)[CH-]C(O)CN(C)C, 1526
- acetyl: CC(=O)CC(O)CN(C)C, CC(=O)[CH-]C(O)CN(C)C, 1497